Geometry of CN[C@@H]1[C@@H]2NC[C@@H](C(C)(C)C)C[C@H]2C[C@@H]2CCOC[C@@]21C(N)=O, C18H33N3O2, computed (gas phase, Å, at the energy minimum)

56
C18H33N3O2
C -0.471 2.661 -3.108
N -0.653 1.940 -1.854
C 0.588 1.376 -1.322
C 0.312 -0.018 -0.774
N -0.179 -0.911 -1.818
C -0.257 -2.286 -1.316
C -1.247 -2.388 -0.155
C -1.434 -3.836 0.364
C -1.955 -4.727 -0.766
C -2.479 -3.846 1.482
C -0.137 -4.439 0.907
C -0.859 -1.378 0.931
C -0.731 0.021 0.338
C -0.395 1.110 1.369
C 1.036 1.624 1.219
C 1.419 2.613 2.324
C 0.816 3.986 2.101
O 1.202 4.495 0.833
C 0.690 3.672 -0.212
C 1.260 2.248 -0.193
C 2.771 2.202 -0.447
N 3.455 3.368 -0.345
O 3.320 1.151 -0.741
H 0.051 2.067 -3.870
H 0.106 3.570 -2.949
H -1.443 2.952 -3.499
H -1.263 1.154 -2.043
H 1.326 1.272 -2.128
H 1.260 -0.393 -0.365
H 0.476 -0.893 -2.593
H 0.730 -2.633 -0.976
H -0.570 -2.923 -2.141
H -2.222 -2.073 -0.549
H -1.220 -4.855 -1.560
H -2.863 -4.310 -1.205
H -2.193 -5.719 -0.379
H -2.123 -3.339 2.377
H -2.719 -4.873 1.758
H -3.402 -3.360 1.158
H 0.626 -4.526 0.133
H 0.273 -3.846 1.725
H -0.331 -5.441 1.291
H 0.097 -1.660 1.387
H -1.605 -1.365 1.727
H -1.688 0.264 -0.129
H -0.522 0.718 2.382
H -1.098 1.938 1.265
H 1.709 0.769 1.304
H 2.505 2.719 2.364
H 1.096 2.222 3.291
H 1.174 4.700 2.840
H -0.278 3.954 2.155
H 0.951 4.180 -1.137
H -0.397 3.624 -0.144
H 4.455 3.310 -0.418
H 3.027 4.157 0.113

Rotational constants (GHz): 0.501, 0.149, 0.139